# Calculated reaction enthalpies from bond strengths (gas phase, 298.15 K, bond dissociation enthalpies in kcal/mol, machine-learned potential, ±0.5 kcal/mol)

Cc1nc(N)cs1 + OO (hydrogen peroxide) -> Cc1nc(O)cs1 + NO (hydroxylamine); broken C-N in Cc1nc(N)cs1 106.8, O-O in OO (hydrogen peroxide) 50.1; formed C-O in Cc1nc(O)cs1 115.3, N-O in NO (hydroxylamine) 63.6; ΔH 156.9 - 178.9 = -22.0 kcal/mol

CCc1ccc(OC)cn1 + O (water) -> COc1ccc(CCO)nc1 + [H][H] (hydrogen); broken C-H in CCc1ccc(OC)cn1 101.9, O-H in O (water) 118.6; formed C-O in COc1ccc(CCO)nc1 97.5, H-H in [H][H] (hydrogen) 104.1; ΔH 220.5 - 201.6 = 18.9 kcal/mol